Proton affinities of CC(C)NC1CS1, calculated (isolated molecules, 298.15 K, from a machine-learned potential, ±0.4 kcal/mol):

ion formed        atom  proton affinity (kcal/mol)
CC(C)[NH2+]C1CS1  N     218.8